Bond strengths (computed, isolated molecules, 298.15 K, ±2 kJ/mol)

**C#CC1CCC([N+](=O)[O-])CC1**

| bond | radicals formed | bond dissociation enthalpy (kJ/mol) |
| --- | --- | --- |
| C-C | [C]#C + O=[N+]([O-])C1CC[CH]CC1 | 520.2 |
| C-H | [C]#CC1CCC([N+](=O)[O-])CC1 + hydrogen atom ([H]) | 558.2 |
| C-H | C#C[C]1CCC([N+](=O)[O-])CC1 + hydrogen atom ([H]) | 367.4 |
| C-H | C#CC1[CH]CC([N+](=O)[O-])CC1 + hydrogen atom ([H]) | 419.4 |
| C-H | C#CC1C[CH]C([N+](=O)[O-])CC1 + hydrogen atom ([H]) | 417.6 |
| C-H | C#CC1CC[C]([N+](=O)[O-])CC1 + hydrogen atom ([H]) | 393.3 |
| C-N | C#CC1CC[CH]CC1 + O=[N+][O-] | 262.7 |

**C#CC1CCC(c2ccccc2)CC1**

| bond | radicals formed | bond dissociation enthalpy (kJ/mol) |
| --- | --- | --- |
| C-C | [C]#C + [CH]1CCC(c2ccccc2)CC1 | 521.2 |
| C-C | C#CC1CC[CH]CC1 + phenyl radical ([c]1ccccc1) | 427.1 |
| C-H | [C]#CC1CCC(c2ccccc2)CC1 + hydrogen atom ([H]) | 555.3 |
| C-H | C#C[C]1CCC(c2ccccc2)CC1 + hydrogen atom ([H]) | 365.3 |
| C-H | C#CC1[CH]CC(c2ccccc2)CC1 + hydrogen atom ([H]) | 418.3 |
| C-H | C#CC1C[CH]C(c2ccccc2)CC1 + hydrogen atom ([H]) | 414.1 |
| C-H | C#CC1CC[C](c2ccccc2)CC1 + hydrogen atom ([H]) | 371.2 |
| C-H | C#CC1CCC(c2[c]cccc2)CC1 + hydrogen atom ([H]) | 467.8 |
| C-H | C#CC1CCC(c2c[c]ccc2)CC1 + hydrogen atom ([H]) | 470.1 |
| C-H | C#CC1CCC(c2cc[c]cc2)CC1 + hydrogen atom ([H]) | 472.2 |

**ethynylcyclohexane (C#CC1CCCCC1)**

| bond | radicals formed | bond dissociation enthalpy (kJ/mol) |
| --- | --- | --- |
| C-C | [C]#C + [CH]1CCCCC1 | 521.4 |
| C-H | [C]#CC1CCCCC1 + hydrogen atom ([H]) | 556.6 |
| C-H | C#C[C]1CCCCC1 + hydrogen atom ([H]) | 365.2 |
| C-H | C#CC1[CH]CCCC1 + hydrogen atom ([H]) | 418.6 |
| C-H | C#CC1C[CH]CCC1 + hydrogen atom ([H]) | 414.3 |
| C-H | C#CC1CC[CH]CC1 + hydrogen atom ([H]) | 415.1 |

**C#CCC1CCC(NC(C)=O)CC1**

| bond | radicals formed | bond dissociation enthalpy (kJ/mol) |
| --- | --- | --- |
| C-C | [C]#C + [CH2]C1CCC(NC(C)=O)CC1 | 527.8 |
| C-C | C#C[CH2] + CC(=O)NC1CC[CH]CC1 | 329.9 |
| C-N | C#CCC1CC[CH]CC1 + CC([NH])=O | 404.7 |
| C-N | C#CCC1CCC([NH])CC1 + acetyl radical (C[C]=O) | 405.8 |
| C-C | C#CCC1CCC(N[C]=O)CC1 + methyl radical ([CH3]) | 368.6 |
| C-H | [C]#CCC1CCC(NC(C)=O)CC1 + hydrogen atom ([H]) | 557.2 |
| C-H | C#C[CH]C1CCC(NC(C)=O)CC1 + hydrogen atom ([H]) | 376.4 |
| C-H | C#CC[C]1CCC(NC(C)=O)CC1 + hydrogen atom ([H]) | 412.4 |
| C-H | C#CCC1[CH]CC(NC(C)=O)CC1 + hydrogen atom ([H]) | 414.4 |
| C-H | C#CCC1C[CH]C(NC(C)=O)CC1 + hydrogen atom ([H]) | 416.8 |
| C-H | C#CCC1CC[C](NC(C)=O)CC1 + hydrogen atom ([H]) | 398.6 |
| N-H | C#CCC1CCC([N]C(C)=O)CC1 + hydrogen atom ([H]) | 449.2 |
| C-H | C#CCC1CCC(NC([CH2])=O)CC1 + hydrogen atom ([H]) | 411.8 |

**C#CCC1CCC(c2ccc(N)cc2)CC1**

| bond | radicals formed | bond dissociation enthalpy (kJ/mol) |
| --- | --- | --- |
| C-C | [C]#C + [CH2]C1CCC(c2ccc(N)cc2)CC1 | 526.2 |
| C-C | C#C[CH2] + Nc1ccc(C2CC[CH]CC2)cc1 | 329.4 |
| C-C | C#CCC1CC[CH]CC1 + Nc1cc[c]cc1 | 429.6 |
| C-N | C#CCC1CCC(c2cc[c]cc2)CC1 + amino radical ([NH2]) | 434.4 |
| C-H | [C]#CCC1CCC(c2ccc(N)cc2)CC1 + hydrogen atom ([H]) | 556.9 |
| C-H | C#C[CH]C1CCC(c2ccc(N)cc2)CC1 + hydrogen atom ([H]) | 374.5 |
| C-H | C#CC[C]1CCC(c2ccc(N)cc2)CC1 + hydrogen atom ([H]) | 411.8 |
| C-H | C#CCC1[CH]CC(c2ccc(N)cc2)CC1 + hydrogen atom ([H]) | 415.4 |
| C-H | C#CCC1C[CH]C(c2ccc(N)cc2)CC1 + hydrogen atom ([H]) | 413.9 |
| C-H | C#CCC1CC[C](c2ccc(N)cc2)CC1 + hydrogen atom ([H]) | 368.0 |
| C-H | C#CCC1CCC(c2[c]cc(N)cc2)CC1 + hydrogen atom ([H]) | 467.4 |
| C-H | C#CCC1CCC(c2c[c]c(N)cc2)CC1 + hydrogen atom ([H]) | 472.2 |
| N-H | C#CCC1CCC(c2ccc([NH])cc2)CC1 + hydrogen atom ([H]) | 376.0 |

**cyclobutylcyclohexane (C1CCC(C2CCC2)CC1)**

| bond | radicals formed | bond dissociation enthalpy (kJ/mol) |
| --- | --- | --- |
| C-C | [CH]1CCCCC1 + [CH]1CCC1 | 378.0 |
| C-H | [CH]1CCC(C2CCC2)CC1 + hydrogen atom ([H]) | 414.3 |
| C-H | [CH]1CCCC(C2CCC2)C1 + hydrogen atom ([H]) | 413.9 |
| C-H | [CH]1CCCCC1C1CCC1 + hydrogen atom ([H]) | 415.4 |
| C-H | C1CC[C](C2CCC2)CC1 + hydrogen atom ([H]) | 408.0 |
| C-H | C1CCC([C]2CCC2)CC1 + hydrogen atom ([H]) | 413.3 |
| C-H | [CH]1CCC1C1CCCCC1 + hydrogen atom ([H]) | 420.0 |
| C-H | [CH]1CC(C2CCCCC2)C1 + hydrogen atom ([H]) | 418.4 |